## Conformers of CS(=O)(=O)c1cocc1Br (calculated, isolated molecules, atoms numbered as in the SMILES, hydrogens last, machine-learned potential, ±0.4 kJ/mol)

| conformer | shape | energy above the lowest (kJ/mol) |
| --- | --- | --- |
| 1 | C1-S2-C5-C6 114° | 0.00 |
| 2 | C1-S2-C5-C6 0° | 17.82 |